Computed bond strengths of CC(=O)S(C)=O (gas phase, 298.15 K, some bonds left out, machine-learned potential, ±0.4 kcal/mol):

| bond | radicals formed | bond dissociation enthalpy (kcal/mol) |
| --- | --- | --- |
| C-S | C[C]=O (acetyl radical) + C[S]=O | 44.9 |
| C-S | CC(=O)[S]=O + [CH3] (methyl radical) | 52.3 |
| C-H | [CH2]C(=O)S(C)=O + [H] (hydrogen atom) | 95.7 |
| C-H | [CH2]S(=O)C(C)=O + [H] (hydrogen atom) | 100.2 |